Bond dissociation enthalpy by substituent, calculated (gas phase, 298.15 K, from a machine-learned potential, ±0.4 kcal/mol):

{"substituent": "cyano", "molecule": "CC(C)(C#N)CCl", "product": "[CH3] + C[C](C#N)CCl", "bond_dissociation_enthalpy_kcal_per_mol": 80.8}
{"substituent": "aminomethyl", "molecule": "CC(C)(CN)CCl", "product": "[CH3] + C[C](CN)CCl", "bond_dissociation_enthalpy_kcal_per_mol": 86.3}
{"substituent": "ethyl", "molecule": "CCC(C)(C)CCl", "product": "CC[C](C)CCl + [CH3]", "bond_dissociation_enthalpy_kcal_per_mol": 85.2}
{"substituent": "tert-butyl", "molecule": "CC(C)(C)C(C)(C)CCl", "product": "C[C](CCl)C(C)(C)C + [CH3]", "bond_dissociation_enthalpy_kcal_per_mol": 81.3}
{"substituent": "H", "molecule": "CC(C)CCl", "product": "[CH3] + C[CH]CCl", "bond_dissociation_enthalpy_kcal_per_mol": 87.5}
{"substituent": "methylthio", "molecule": "CSC(C)(C)CCl", "product": "CS[C](C)CCl + [CH3]", "bond_dissociation_enthalpy_kcal_per_mol": 81.3}
{"substituent": "phenyl", "molecule": "CC(C)(CCl)c1ccccc1", "product": "[CH3] + C[C](CCl)c1ccccc1", "bond_dissociation_enthalpy_kcal_per_mol": 75.6}
{"substituent": "methyl", "molecule": "CC(C)(C)CCl", "product": "[CH3] + C[C](C)CCl", "bond_dissociation_enthalpy_kcal_per_mol": 85.6}
{"substituent": "fluoro", "molecule": "CC(C)(F)CCl", "product": "[CH3] + C[C](F)CCl", "bond_dissociation_enthalpy_kcal_per_mol": 89.6}
{"substituent": "carbamoyl", "molecule": "CC(C)(CCl)C(N)=O", "product": "[CH3] + C[C](CCl)C(N)=O", "bond_dissociation_enthalpy_kcal_per_mol": 81.8}
{"substituent": "bromo", "molecule": "CC(C)(Br)CCl", "product": "[CH3] + C[C](Br)CCl", "bond_dissociation_enthalpy_kcal_per_mol": 88.1}
{"substituent": "dimethylamino", "molecule": "CN(C)C(C)(C)CCl", "product": "C[C](CCl)N(C)C + [CH3]", "bond_dissociation_enthalpy_kcal_per_mol": 75.2}